# Dissociation curves (calculated, gas phase, molecules kept rigid in the shapes that they have in contact, zero with the same shapes far apart, from a machine-learned potential, ±0.4 kJ/mol)

## dimethyl sulfide (CSC) and bromomethane (CBr), S···Br

distance (Å): interaction energy (kJ/mol)
3.88: -9
4.08: -14
4.28: -15
4.48: -15
4.68: -13
4.98: -10
5.28: -8
5.78: -5
6.28: -3
7.28: -1
8.28: -1
10.28: 0

## COCOCO and dimethylamine (CNC), H···N

1.43: -12
1.63: -37
1.83: -42
2.03: -40
2.23: -34
2.53: -25
2.83: -18
3.33: -10
3.83: -6
4.83: -2
5.83: -1
7.83: 0

## CC#C[SiH2]C and benzene (c1ccccc1), Si···C

3.27: -8
3.47: -14
3.67: -16
3.87: -15
4.07: -13
4.37: -10
4.67: -7
5.17: -4
5.67: -2
6.67: -1
7.67: 0
9.67: 0